Computed bond dissociation enthalpies of NC(=O)C1CCCC1c1ccccc1 (gas phase, 298.15 K, ±2 kJ/mol)

{"bond": "N-H", "radicals_formed": "[NH]C(=O)C1CCCC1c1ccccc1 + [H] (hydrogen atom)", "bond_dissociation_enthalpy_kj_per_mol": 474}
{"bond": "C-H", "radicals_formed": "NC(=O)C1CCCC1c1cc[c]cc1 + [H] (hydrogen atom)", "bond_dissociation_enthalpy_kj_per_mol": 473}
{"bond": "C-H", "radicals_formed": "NC(=O)C1CCCC1c1c[c]ccc1 + [H] (hydrogen atom)", "bond_dissociation_enthalpy_kj_per_mol": 471}
{"bond": "C-H", "radicals_formed": "NC(=O)C1CCCC1c1[c]cccc1 + [H] (hydrogen atom)", "bond_dissociation_enthalpy_kj_per_mol": 468}
{"bond": "C-C", "radicals_formed": "NC(=O)C1[CH]CCC1 + [c]1ccccc1 (phenyl radical)", "bond_dissociation_enthalpy_kj_per_mol": 423}
{"bond": "C-N", "radicals_formed": "[NH2] (amino radical) + O=[C]C1CCCC1c1ccccc1", "bond_dissociation_enthalpy_kj_per_mol": 418}
{"bond": "C-H", "radicals_formed": "NC(=O)C1[CH]CCC1c1ccccc1 + [H] (hydrogen atom)", "bond_dissociation_enthalpy_kj_per_mol": 409}
{"bond": "C-H", "radicals_formed": "NC(=O)C1CC[CH]C1c1ccccc1 + [H] (hydrogen atom)", "bond_dissociation_enthalpy_kj_per_mol": 405}
{"bond": "C-H", "radicals_formed": "NC(=O)C1C[CH]CC1c1ccccc1 + [H] (hydrogen atom)", "bond_dissociation_enthalpy_kj_per_mol": 404}
{"bond": "C-H", "radicals_formed": "NC(=O)[C]1CCCC1c1ccccc1 + [H] (hydrogen atom)", "bond_dissociation_enthalpy_kj_per_mol": 376}
{"bond": "C-C", "radicals_formed": "N[C]=O + [CH]1CCCC1c1ccccc1", "bond_dissociation_enthalpy_kj_per_mol": 358}
{"bond": "C-H", "radicals_formed": "NC(=O)C1CCC[C]1c1ccccc1 + [H] (hydrogen atom)", "bond_dissociation_enthalpy_kj_per_mol": 352}